Geometry, calculated (gas phase, Å, at the energy minimum):

18
C9H5N3O
H 0.198 3.787 0.012
C 0.095 -1.422 2.048
C -0.076 0.801 -1.423
H -0.168 -4.299 0.632
H 0.236 1.290 1.984
N -0.154 -0.550 -1.527
C 0.069 1.540 -0.185
O -0.006 2.976 -1.875
N -0.167 -2.575 -0.440
C -0.091 -1.197 -0.384
C 0.105 2.869 -0.536
C -0.115 1.744 -2.423
H -0.213 1.691 -3.490
H 0.197 -0.982 3.036
C -0.109 -3.220 0.680
N 0.020 -2.712 1.967
C 0.049 -0.556 0.908
C 0.131 0.814 1.017

Structure: c1ncc2cc3cocc3nc2n1

30
C9H12ClNO5S2
C -2.295 0.956 -2.170
H 1.203 -3.552 -0.382
C 1.096 -0.979 1.116
O 0.070 2.022 -1.907
N 0.597 2.016 3.182
H 0.898 -3.781 -2.132
O -0.147 -1.280 -2.680
H -1.842 0.125 -2.702
S -0.117 -1.864 -1.366
O -1.751 2.754 -0.394
Cl 0.264 -2.378 1.883
S -1.098 1.706 -1.122
O 1.595 0.048 -0.899
C 1.167 -3.071 -1.353
H -0.924 3.026 2.053
H 1.266 0.726 -1.515
H -3.141 0.643 -1.564
C -0.121 1.066 1.344
H 0.723 2.688 3.915
C -0.657 0.447 0.092
H -2.594 1.746 -2.856
H 2.098 -2.569 -1.604
C 0.509 -0.541 -0.264
O -1.327 -2.409 -0.824
H 2.129 -1.279 0.969
C 0.884 0.254 1.912
H 2.057 0.578 3.793
C 1.321 0.857 3.061
C -0.288 2.166 2.142
H -1.574 -0.121 0.273

Structure: CS(=O)(=O)[C@@H]1c2c[nH]cc2[C@@H](Cl)[C@@]1(O)S(C)(=O)=O